# Calculated bond strengths (gas phase, 298.15 K, ±0.5 kcal/mol)

## C=NOC(=O)CC1CO1

bond	radicals formed	bond dissociation enthalpy (kcal/mol)
C-H	[CH]=NOC(=O)CC1CO1 + hydrogen atom, [H]	105.0
C-H	C=NOC(=O)C[C]1CO1 + hydrogen atom, [H]	104.0
C-H	C=NOC(=O)CC1[CH]O1 + hydrogen atom, [H]	104.0
C-H	C=NOC(=O)[CH]C1CO1 + hydrogen atom, [H]	92.9
C-C	[CH2]C(=O)ON=C + [CH]1CO1	92.0
C-C	C=NO[C]=O + [CH2]C1CO1	88.5
C-O	C=N[O] + O=[C]CC1CO1	72.3
N-O	C=[N] + [O]C(=O)CC1CO1	50.5

## C=NOC(=O)CCC

bond	radicals formed	bond dissociation enthalpy (kcal/mol)
C-H	[CH]=NOC(=O)CCC + hydrogen atom, [H]	104.5
C-H	[CH2]CCC(=O)ON=C + hydrogen atom, [H]	101.5
C-H	C=NOC(=O)C[CH]C + hydrogen atom, [H]	99.6
C-H	C=NOC(=O)[CH]CC + hydrogen atom, [H]	94.2
C-C	C=NO[C]=O + [CH2]CC	91.6
C-C	[CH2]CC(=O)ON=C + methyl radical, [CH3]	89.8
C-C	[CH2]C(=O)ON=C + ethyl radical, [CH2]C	85.7
C-O	C=N[O] + CCC[C]=O	71.9
N-O	C=[N] + CCCC([O])=O	49.3

## C=NOC(=O)CCC#N

bond	radicals formed	bond dissociation enthalpy (kcal/mol)
C-C	[CH2]CC(=O)ON=C + [C]#N	120.7
C-H	[CH]=NOC(=O)CCC#N + hydrogen atom, [H]	105.2
C-H	C=NOC(=O)[CH]CC#N + hydrogen atom, [H]	96.4
C-H	C=NOC(=O)C[CH]C#N + hydrogen atom, [H]	93.7
C-C	C=NO[C]=O + [CH2]CC#N	92.2
C-C	[CH2]C(=O)ON=C + [CH2]C#N	79.5
C-O	C=N[O] + N#CCC[C]=O	73.0
N-O	C=[N] + N#CCCC([O])=O	51.8

## C=NOC(=O)CCCO

bond	radicals formed	bond dissociation enthalpy (kcal/mol)
O-H	C=NOC(=O)CCC[O] + hydrogen atom, [H]	105.0
C-H	[CH]=NOC(=O)CCCO + hydrogen atom, [H]	104.7
C-H	C=NOC(=O)C[CH]CO + hydrogen atom, [H]	99.2
C-O	[CH2]CCC(=O)ON=C + hydroxyl radical, [OH]	95.3
C-H	C=NOC(=O)[CH]CCO + hydrogen atom, [H]	94.2
C-H	C=NOC(=O)CC[CH]O + hydrogen atom, [H]	93.0
C-C	C=NO[C]=O + [CH2]CCO	92.9
C-C	[CH2]CC(=O)ON=C + [CH2]O	87.8
C-C	[CH2]C(=O)ON=C + [CH2]CO	87.6
C-O	C=N[O] + O=[C]CCCO	72.5
N-O	C=[N] + [O]C(=O)CCCO	50.1